Proton affinities of O=C(Cc1cccs1)OO, calculated (gas phase, 298.15 K, ±2 kJ/mol)

ion formed: atom | proton affinity (kJ/mol)
- OOC(=[OH+])Cc1cccs1: O | 806.6